Proton affinities (calculated, isolated molecules, 298.15 K, from a machine-learned potential, ±2 kJ/mol)

C=Cc1ccc(NC(C)=O)s1

ion formed	atom	proton affinity (kJ/mol)
C=Cc1ccc(NC(C)=[OH+])s1	O	882

C=Cc1ccc(S)s1

ion formed	atom	proton affinity (kJ/mol)
C=Cc1ccc([SH2+])s1	S	784

C=Cc1ccc(SC)s1

ion formed	atom	proton affinity (kJ/mol)
C=Cc1ccc([SH+]C)s1	S	835